**Conformers of CC(=O)N[C@@H]1CC[C@@H]2N[C@@]21[C@@H](C)c1cocc1C(F)(F)F (calculated, isolated molecules, atoms numbered as in the SMILES, hydrogens last, machine-learned potential, ±0.4 kJ/mol)**

conformer: shape, ΔE (kJ/mol)
1: C1-C2-N4-C5 -176°; C2-N4-C5-C6 -129°; N9-C10-C11-C12 158°; C10-C11-C13-C14 -91°; C16-C17-C18-F19 -7°, 0.0
2: C1-C2-N4-C5 -178°; C2-N4-C5-C6 -145°; N9-C10-C11-C12 28°; C10-C11-C13-C14 110°; C16-C17-C18-F19 -105°, 4.9
3: C1-C2-N4-C5 -175°; C2-N4-C5-C6 -114°; N9-C10-C11-C12 159°; C10-C11-C13-C14 -72°; C16-C17-C18-F19 -120°, 9.8
4: C1-C2-N4-C5 -174°; C2-N4-C5-C6 -121°; N9-C10-C11-C12 -73°; C10-C11-C13-C14 -91°; C16-C17-C18-F19 -117°, 13.7
5: C1-C2-N4-C5 -180°; C2-N4-C5-C6 -145°; N9-C10-C11-C12 -55°; C10-C11-C13-C14 89°; C16-C17-C18-F19 -129°, 16.7